A distorted molecule, computed positions (Å), displacements from the relaxed shape (Å), forces (kJ/mol/Å, ±0.9) and work on the way back, half of force times distance (kJ/mol). Atoms in the order of the SMILES, hydrogens last

O=C=C(O)CCF:

12
positions, displacements, forces, work
O -0.352 0.500 -3.131 0.002 -0.037 -0.001 17.1 -13.2 54.3 -0.2
C 0.028 0.163 -2.072 -0.005 -0.033 0.010 -65.0 46.7 -178.5 1.5
C 0.506 -0.153 -0.906 -0.001 -0.024 -0.014 -47.6 53.5 178.2 1.9
O 1.286 -1.260 -0.777 -0.029 -0.009 0.014 136.1 39.9 -117.1 3.0
C 0.200 0.694 0.324 -0.028 -0.001 0.000 75.4 -83.7 -7.9 1.0
C -0.752 0.051 1.294 0.000 0.026 0.031 -66.1 -181.1 -161.3 4.9
F -0.306 -1.282 1.587 -0.015 -0.024 0.014 -23.1 100.0 -6.8 1.1
H 0.921 -1.834 -0.144 0.011 -0.002 -0.003 -80.8 -93.1 118.7 0.5
H -0.210 1.646 0.068 -0.023 -0.018 0.029 -26.4 68.9 -36.8 0.9
H 1.150 0.869 0.817 -0.021 -0.010 -0.025 24.3 10.5 12.8 0.5
H -1.736 -0.075 0.787 -0.009 0.019 -0.008 54.7 6.8 54.9 0.4
H -0.859 0.571 2.209 -0.007 0.004 0.007 1.5 44.8 89.5 -0.4

Sum of the work: 14.9 kJ/mol. Energy above the relaxed shape: 14.9 kJ/mol